Calculated enthalpies of isomers (isolated molecules, 298.15 K):

C17H27ClO4 (±4 kJ/mol)

isomer: relative enthalpy (kJ/mol)
O=C(Cl)[C@H]1COCC[C@H]1CC[C@@H]1OC[C@H]2CCCCC[C@@H]2O1: 57
CCO[C@H]1C[C@H](Cl)[C@@]2(OC(=O)C3CCCCC3)OCCC[C@@H]12: 0

C6H9FO3 (±0.8 kJ/mol)

O=C(/C=C\CCO)OCF: 2
O=C(/C=C/CCO)OCF: 0

C13H26N2O2S2 (±1.2 kJ/mol)

CS[C@H]1CCCC[C@@H]1NS(=O)(=O)[C@@H]1CCCCNC1: 5
CS[C@H]1CCCC[C@@H]1NS(=O)(=O)[C@H]1CCCCNC1: 5
CS[C@H]1CCCC[C@H]1NS(=O)(=O)[C@@H]1CCCCNC1: 2
CS[C@H]1CCCC[C@H]1NS(=O)(=O)[C@H]1CCCCNC1: 0